**Computed deprotonation enthalpies (gas phase, 298.15 K, machine-learned potential, ±0.6 kcal/mol)**

O=C(O)C1CCC(=O)C([N+](=O)[O-])C1:

ion formed: atom | deprotonation enthalpy (kcal/mol)
- O=C([O-])C1CCC(=O)C([N+](=O)[O-])C1: O | 326.2
- O=C1CCC(C(=O)O)C[C-]1[N+](=O)[O-]: C | 334.5
- O=C(O)C1C[CH-]C(=O)C([N+](=O)[O-])C1: C | 347.7
- O=C(O)[C-]1CCC(=O)C([N+](=O)[O-])C1: C | 348.5

CC(=O)Oc1cc(Br)on1:

- [CH2-]C(=O)Oc1cc(Br)on1: C | 351.7

CC(=O)Nc1cc(C2CC2)ccn1:

- CC(=O)[N-]c1cc(C2CC2)ccn1: N | 351.7
- [CH2-]C(=O)Nc1cc(C2CC2)ccn1: C | 365.4